# Reaction enthalpies from bond strengths (computed, gas phase, 298.15 K, bond dissociation enthalpies in kJ/mol, ±2 kJ/mol)

CN(C)CCCC[N+](=O)[O-] + O (water) → CN(C)CCCO + C[N+](=O)[O-] (nitromethane); broken C-C in CN(C)CCCC[N+](=O)[O-] 385.3, O-H in O (water) 496.4; formed C-O in CN(C)CCCO 407.7, C-H in C[N+](=O)[O-] (nitromethane) 422.7; ΔH 881.7 - 830.4 = 51.3 kJ/mol

COC(=O)CCCCC(C)(C)C + ClCl (chlorine) → Cl (hydrogen chloride) + COC(=O)CC(Cl)CCC(C)(C)C; broken H-C in COC(=O)CCCCC(C)(C)C 418.2, Cl-Cl in ClCl (chlorine) 242.0; formed H-Cl in Cl (hydrogen chloride) 431.1, C-Cl in COC(=O)CC(Cl)CCC(C)(C)C 359.6; ΔH 660.2 - 790.7 = -130.5 kJ/mol

COC(=O)CCCCC(F)(F)F + [H][H] (hydrogen) → CCCC(F)(F)F + COC(C)=O (methyl acetate); broken C-C in COC(=O)CCCCC(F)(F)F 361.4, H-H in [H][H] (hydrogen) 435.4; formed C-H in CCCC(F)(F)F 426.1, C-H in COC(C)=O (methyl acetate) 412.1; ΔH 796.8 - 838.2 = -41.4 kJ/mol